Relaxed molecules: calculated positions (Å); atoms in no particular order

atom x y z
N1 -1.547 2.463 -0.244
C2 1.126 -1.678 0.313
C3 -0.655 0.012 -0.535
C4 2.558 -1.634 0.251
H5 -0.397 1.451 1.134
H6 -0.757 3.042 -0.492
C7 0.686 -0.548 -0.294
O8 -2.192 -1.884 0.170
H9 -0.840 0.199 -1.594
H10 3.252 -2.364 0.625
O11 1.743 0.198 -0.731
C12 -1.808 -0.746 0.149
N13 -2.223 0.390 0.786
C14 2.871 -0.483 -0.388
C15 -1.115 1.231 0.344
H16 -2.900 0.522 1.519
H17 3.800 -0.021 -0.667
H18 0.500 -2.447 0.729
H19 -2.101 2.299 -1.074

Bonds of each atom but hydrogen, with their lengths:
N1: H6 1.010, C15 1.432, H19 1.011
C2: C4 1.434, C7 1.356, H18 1.075
C3: C7 1.473, H9 1.091, C12 1.540, C15 1.572
C4: C2 1.434, H10 1.074, C14 1.353
C7: C2 1.356, C3 1.473, O11 1.366
O8: C12 1.201
O11: C7 1.366, C14 1.362
C12: C3 1.540, O8 1.201, N13 1.367
N13: C12 1.367, C15 1.460, H16 1.006
C14: C4 1.353, O11 1.362, H17 1.074
C15: N1 1.432, C3 1.572, H5 1.090, N13 1.460

Double bond: O8=C12
Aromatic bonds: C2:C4, C2:C7, C4:C14, C7:O11, O11:C14

SMILES: N[C@H]1NC(=O)[C@@H]1c1ccco1

Atoms in the order of the SMILES: N1, C15, N13, C12, O8, C3, C7, C2, C4, C14, O11

---

atom x y z
H1 0.068 -1.663 5.427
H2 0.255 0.942 0.687
H3 -2.100 -1.587 -3.403
H4 -0.552 -2.388 -3.675
C5 1.727 -0.442 1.322
C6 -0.428 -0.570 -2.621
H7 -1.393 -1.722 4.440
C8 -0.013 2.732 -1.382
H9 0.502 3.658 -1.156
H10 1.436 2.048 -2.781
H11 -1.285 -2.409 -2.071
C12 0.870 1.650 -1.936
H13 -1.880 3.423 -0.720
C14 1.245 0.530 0.531
H15 2.712 -0.850 1.134
C16 -1.130 -1.803 -2.962
C17 0.392 -1.446 3.356
C18 0.995 -0.971 2.421
S19 2.204 1.255 -0.730
C20 -0.343 -2.012 4.481
C21 -1.315 2.602 -1.136
H22 -0.290 -3.099 4.470
H23 -1.834 1.680 -1.354
C24 0.161 0.444 -2.341

Bonds of each atom but hydrogen, with their lengths:
C5: C14 1.343, H15 1.083, C18 1.422
C6: C16 1.459, C24 1.206
C8: H9 1.083, C12 1.502, C21 1.331
C12: C8 1.502, H10 1.092, S19 1.841, C24 1.456
C14: H2 1.084, C5 1.343, S19 1.742
C16: H3 1.087, H4 1.088, C6 1.459, H11 1.089
C17: C18 1.210, C20 1.458
C18: C5 1.422, C17 1.210
S19: C12 1.841, C14 1.742
C20: H1 1.089, H7 1.090, C17 1.458, H22 1.088
C21: C8 1.331, H13 1.080, H23 1.080
C24: C6 1.206, C12 1.456

Double bonds: C5=C14, C8=C21
Triple bonds: C6#C24, C17#C18

C12 [C@H]: H10, C24, S19 anticlockwise seen from C8
C14=C5 E: S19 and C18 on opposite sides

SMILES: C=C[C@H](C#CC)S/C=C/C#CC

Atoms in the order of the SMILES: C21, C8, C12, C24, C6, C16, S19, C14, C5, C18, C17, C20

---

atom x y z
N1 0.146 2.669 -2.984
H2 0.624 3.601 -1.214
H3 -3.370 -0.411 -1.556
H4 0.741 -2.315 2.311
C5 -0.692 -1.136 0.464
C6 0.625 -0.982 0.646
H7 -1.235 -1.814 1.117
C8 -1.493 -0.497 -0.580
C9 -0.904 0.585 -1.404
H10 2.401 0.131 4.541
H11 -0.266 1.814 0.249
H12 -1.369 -0.323 -3.298
C13 -2.761 -0.883 -0.799
C14 2.096 -0.695 2.626
C15 -0.320 1.713 -0.826
C16 1.877 -0.595 3.935
H17 1.165 -1.240 4.434
C18 -0.941 0.533 -2.795
H19 2.813 -0.030 2.154
C20 0.177 2.714 -1.648
C21 -0.409 1.586 -3.530
H22 2.155 -2.320 1.260
H23 1.182 -0.318 -0.005
C24 1.402 -1.675 1.725
H25 -3.210 -1.670 -0.208
H26 -0.428 1.556 -4.612

Bonds of each atom but hydrogen, with their lengths:
N1: C20 1.337, C21 1.334
C5: C6 1.338, H7 1.087, C8 1.463
C6: C5 1.338, H23 1.084, C24 1.499
C8: C5 1.463, C9 1.482, C13 1.343
C9: C8 1.482, C15 1.396, C18 1.392
C13: H3 1.080, C8 1.343, H25 1.082
C14: C16 1.331, H19 1.086, C24 1.501
C15: C9 1.396, H11 1.081, C20 1.387
C16: H10 1.081, C14 1.331, H17 1.083
C18: C9 1.392, H12 1.081, C21 1.390
C20: N1 1.337, H2 1.084, C15 1.387
C21: N1 1.334, C18 1.390, H26 1.083
C24: H4 1.091, C6 1.499, C14 1.501, H22 1.095

Double bonds: C5=C6, C8=C13, C14=C16
Aromatic bonds: N1:C20, N1:C21, C9:C15, C9:C18, C15:C20, C18:C21

C6=C5 E: C24 and C8 on opposite sides

SMILES: C=CC/C=C/C(=C)c1ccncc1

Atoms in the order of the SMILES: C16, C14, C24, C6, C5, C8, C13, C9, C15, C20, N1, C21, C18